# Electron affinities of radicals, computed (isolated molecules, 298.15 K, ±0.5 kcal/mol)

| radical | anion | electron affinity (kcal/mol) |
| --- | --- | --- |
| CCc1csc([NH])n1 | CCc1csc([NH-])n1 | 46.6 |